Computed geometry (isolated molecules, Å, at the energy minimum):

23
C8H12O3
C 0.3456 2.3410 -2.6233
H 1.2975 -1.9923 -0.4683
C -0.9965 -2.4163 1.7465
H -0.2061 1.1513 1.4360
C -0.6570 1.0254 -0.6770
H 0.2557 -1.1437 2.8511
H -1.4393 -0.0206 0.9909
C -2.0452 -2.9936 1.6089
H 0.2263 1.5258 -3.3379
C -0.4762 0.3971 0.6971
H -1.4824 1.7427 -0.6452
H -2.9637 -3.5113 1.4873
H -0.5607 2.9437 -2.6674
H -0.9497 0.2661 -1.4039
C 0.5295 1.7564 -1.2495
O 1.8524 -0.2443 1.0732
H 1.2102 2.9383 -2.8932
C 0.5721 -0.7181 0.7769
H 1.0940 -2.4051 1.9701
O 1.5859 1.8730 -0.6573
O 0.5606 -1.3752 -0.4746
H 1.9839 0.5595 0.5464
C 0.2631 -1.7001 1.9136

Structure: C#CCC(O)(O)CCC(C)=O